Computed bonds broken and formed (isolated molecules, 298.15 K, bond dissociation enthalpies in kcal/mol, ±0.6 kcal/mol)

O=NC(CCl)Oc1ccccc1 + hydrogen bromide, Br -> ClCBr + O=NCOc1ccccc1; broken C-C in O=NC(CCl)Oc1ccccc1 58.8, Br-H in hydrogen bromide, Br 87.2; formed C-Br in ClCBr 64.6, C-H in O=NCOc1ccccc1 70.6; ΔH 146.0 - 135.2 = 10.8 kcal/mol

O=NC(CCl)c1ccc(Cl)cc1 + chloromethane, CCl -> methane, C + O=NC(c1ccc(Cl)cc1)C(Cl)Cl; broken H-C in O=NC(CCl)c1ccc(Cl)cc1 96.2, C-Cl in chloromethane, CCl 83.6; formed H-C in methane, C 104.7, C-Cl in O=NC(c1ccc(Cl)cc1)C(Cl)Cl 76.6; ΔH 179.8 - 181.3 = -1.5 kcal/mol

O=NC(CCl)c1cccs1 + hydrogen bromide, Br -> O=NC(Br)CCl + thiophene, c1ccsc1; broken C-C in O=NC(CCl)c1cccs1 77.8, Br-H in hydrogen bromide, Br 87.2; formed C-Br in O=NC(Br)CCl 38.7, C-H in thiophene, c1ccsc1 117.9; ΔH 165.0 - 156.6 = 8.4 kcal/mol

O=NC(CF)Cc1ccc(Cl)cc1 + methane, C -> CC(CF)N=O + Cc1ccc(Cl)cc1; broken C-C in O=NC(CF)Cc1ccc(Cl)cc1 48.2, C-H in methane, C 104.7; formed C-C in CC(CF)N=O 61.6, C-H in Cc1ccc(Cl)cc1 89.4; ΔH 152.9 - 151.0 = 1.9 kcal/mol

O=NC(CO)CCC(=O)O + hydrogen peroxide, OO -> O=NO + O=C(O)CCC(O)CO; broken N-C in O=NC(CO)CCC(=O)O 39.6, O-O in hydrogen peroxide, OO 50.1; formed N-O in O=NO 49.6, C-O in O=C(O)CCC(O)CO 98.3; ΔH 89.7 - 147.9 = -58.2 kcal/mol